Dissociation curves, computed (gas phase, molecules kept rigid in the shapes that they have in contact, zero with the same shapes far apart, ±0.004 eV)

**formate (O=C[O-]) and ammonia (N), O···N**

distance (Å),interaction energy (eV)
2.67,-0.325
2.87,-0.457
3.07,-0.487
3.27,-0.470
3.47,-0.433
3.77,-0.369
4.07,-0.309
4.57,-0.231
5.07,-0.177
6.07,-0.113
7.07,-0.078
9.07,-0.045

**C=NCC(=C)C and pyrrole (c1cc[nH]c1), N···H**

distance (Å),interaction energy (eV)
1.58,-0.143
1.78,-0.311
1.98,-0.348
2.18,-0.327
2.38,-0.286
2.68,-0.219
2.98,-0.162
3.48,-0.098
3.98,-0.061
4.98,-0.027
5.98,-0.014
7.98,-0.005

**CCC/C=N/O and acetamide (CC(N)=O), N···H**

distance (Å),interaction energy (eV)
1.71,-0.132
1.91,-0.253
2.11,-0.281
2.31,-0.266
2.51,-0.235
2.81,-0.183
3.11,-0.138
3.61,-0.085
4.11,-0.054
5.11,-0.024
6.11,-0.012
8.11,-0.004

**N[C@@H](O)S and methanethiol (CS), H···S**

distance (Å),interaction energy (eV)
1.99,-0.116
2.19,-0.224
2.39,-0.249
2.59,-0.234
2.79,-0.205
3.09,-0.157
3.39,-0.116
3.89,-0.069
4.39,-0.042
5.39,-0.018
6.39,-0.008
8.39,-0.003